Calculated acidities (gas phase, 298.15 K, from a machine-learned potential, ±2 kJ/mol):

O=CCNC(=O)Cc1ccccc1:

| ion formed | atom | deprotonation enthalpy (kJ/mol) |
| --- | --- | --- |
| O=CC[N-]C(=O)Cc1ccccc1 | N | 1457 |
| O=C[CH-]NC(=O)Cc1ccccc1 | C | 1462 |
| O=CCNC(=O)[CH-]c1ccccc1 | C | 1486 |

COCNC(=O)OCC(=O)OC:

| ion formed | atom | deprotonation enthalpy (kJ/mol) |
| --- | --- | --- |
| COC[N-]C(=O)OCC(=O)OC | N | 1472 |
| COCNC(=O)O[CH-]C(=O)OC | C | 1526 |

CS(=O)(=O)CSSCCO:

| ion formed | atom | deprotonation enthalpy (kJ/mol) |
| --- | --- | --- |
| CS(=O)(=O)[CH-]SSCCO | C | 1433 |
| CS(=O)(=O)CSSCC[O-] | O | 1459 |
| [CH2-]S(=O)(=O)CSSCCO | C | 1479 |

NC1CN(C(=O)O)CCO1:

| ion formed | atom | deprotonation enthalpy (kJ/mol) |
| --- | --- | --- |
| NC1CN(C(=O)[O-])CCO1 | O | 1428 |
| [NH-]C1CN(C(=O)O)CCO1 | N | 1581 |

CC(C)(C)C(Oc1ccccc1)c1nn[nH]c1O:

| ion formed | atom | deprotonation enthalpy (kJ/mol) |
| --- | --- | --- |
| CC(C)(C)C(Oc1ccccc1)c1nn[nH]c1[O-] | O | 1367 |
| CC(C)(C)C(Oc1ccccc1)c1nn[n-]c1O | N | 1397 |

CS(=O)(=O)c1c[nH]c2cc(C(=O)O)ccc12:

| ion formed | atom | deprotonation enthalpy (kJ/mol) |
| --- | --- | --- |
| CS(=O)(=O)c1c[n-]c2cc(C(=O)O)ccc12 | N | 1358 |
| CS(=O)(=O)c1c[nH]c2cc(C(=O)[O-])ccc12 | O | 1401 |
| [CH2-]S(=O)(=O)c1c[nH]c2cc(C(=O)O)ccc12 | C | 1516 |

COCS(=O)(=O)NCF:

| ion formed | atom | deprotonation enthalpy (kJ/mol) |
| --- | --- | --- |
| COCS(=O)(=O)[N-]CF | N | 1410 |
| CO[CH-]S(=O)(=O)NCF | C | 1532 |